Dumbbell cut from silver, Ag46, computed

Root-mean-square spreads of the atoms along three axes (Å): as cut 7.5 × 1.9 × 1.6, relaxed 5.6 × 1.9 × 1.7

Energy released: 6.1 eV, error not measured

* * *

Pretzel cut from different solids and heated, 1.5 ps at each temperature

| cut from | atoms | 300 K | 700 K | 1100 K | 1600 K | 2200 K |
| --- | --- | --- | --- | --- | --- | --- |
| silver | Ag68 | loses its shape without heat | loses its shape without heat | loses its shape without heat | loses its shape without heat | loses its shape without heat |
| germanium | Ge93H124 | holds its shape | holds its shape | holds its shape | holds its shape | holds its shape |
| table salt | Na25Cl25 | loses its shape without heat | loses its shape without heat | loses its shape without heat | loses its shape without heat | loses its shape without heat |
| calcium oxide | Ca25O25 | bends but holds | folds up | folds up | folds up | bends but holds |
| table salt | Na27Cl27 | loses its shape without heat | loses its shape without heat | loses its shape without heat | loses its shape without heat | loses its shape without heat |
| germanium | Ge45H80 | holds its shape | holds its shape | holds its shape | bends but holds | bends but holds |
| zinc oxide | Zn35O35 | loses its shape without heat | loses its shape without heat | loses its shape without heat | loses its shape without heat | loses its shape without heat |
| silicon carbide | C25H84Si24 | holds its shape | holds its shape | holds its shape | holds its shape | bends but holds |
| zinc oxide | Zn34O34 | loses a piece | loses a piece | bends but holds | bends but holds | loses a piece |
| diamond | C77H124 | holds its shape | holds its shape | bends but holds | holds its shape | bends but holds |
| germanium | Ge91H126 | holds its shape | holds its shape | holds its shape | holds its shape | loses a piece |
| gallium nitride | Ga21N21 | bends but holds | bends but holds | bends but holds | bends but holds | bends but holds |
| copper | Cu68 | loses its shape without heat | loses its shape without heat | loses its shape without heat | loses its shape without heat | loses its shape without heat |
| lithium fluoride | Li23F23 | loses its shape without heat | loses its shape without heat | loses its shape without heat | loses its shape without heat | loses its shape without heat |
| silver chloride | Ag27Cl27 | loses its shape without heat | loses its shape without heat | loses its shape without heat | loses its shape without heat | loses its shape without heat |
| silicon | H90Si53 | holds its shape | holds its shape | holds its shape | bends but holds | bends but holds |
| germanium | Ge40H66 | holds its shape | holds its shape | holds its shape | holds its shape | holds its shape |

* * *

Six-legged bug cut from calcium oxide, Ca19O19, heated, 1.5 ps at each temperature

temperature (K),bonds left from before heating,pieces,outcome
300,92%,1,bends but holds
700,86%,1,bends but holds
1100,86%,1,bends but holds
1600,86%,1,bends but holds
2200,83%,1,rearranges

Relaxed (Å):
O -3.80 3.52 -0.59
Ca -3.83 3.34 1.64
O -3.81 -1.22 -1.22
Ca -3.68 1.07 -0.82
O -3.04 1.49 1.20
Ca -1.38 -5.59 -1.88
O -1.30 -4.90 0.19
O -1.67 -3.49 -2.37
Ca -2.85 -3.37 -0.43
O -1.81 -1.67 0.26
Ca -1.56 -1.22 -2.00
O -1.42 1.10 -1.40
Ca -1.17 0.26 1.15
Ca -1.51 2.98 -0.21
O 0.70 -5.83 -2.17
Ca 1.10 -5.56 0.10
Ca 0.72 -3.39 -2.59
O 1.46 -3.38 -0.43
Ca -0.03 -2.85 1.17
O 0.62 -1.09 -2.43
Ca 0.77 1.01 -2.15
O 0.81 -0.71 1.30
O -0.03 2.46 1.32
Ca -0.13 4.34 2.28
Ca -3.25 5.58 -0.40
O -2.09 4.76 1.29
Ca 2.04 -1.24 -0.57
O 2.47 0.99 -0.80
Ca 1.85 1.27 1.37
O 3.30 -5.70 -0.49
Ca 3.58 -3.73 0.48
O 1.74 -4.18 1.87
O 4.14 -1.58 0.06
Ca 4.51 0.53 0.04
O 4.00 1.90 1.72
Ca 3.90 3.74 2.57
O 2.52 -4.19 -3.85
Ca 2.84 -5.96 -2.50

* * *

Starfish cut from copper chloride, Cu10Cl10

Root-mean-square spreads of the atoms along three axes (Å): as cut 3.4 × 2.9 × 1.2, relaxed 3.4 × 1.7 × 1.3

Energy released: 14.8 eV, ±2%